Bond dissociation enthalpy by substituent (calculated, gas phase, 298.15 K, from a machine-learned potential, ±0.02 eV):

{"substituent": "ethynyl", "molecule": "C#CC=C=C", "product": "C#C[C]=C=C + [H]", "bond_dissociation_enthalpy_ev": 3.609}
{"substituent": "trimethylsilyl", "molecule": "C=C=C[Si](C)(C)C", "product": "C=C=[C][Si](C)(C)C + [H]", "bond_dissociation_enthalpy_ev": 3.613}
{"substituent": "dimethylphosphino", "molecule": "C=C=CP(C)C", "product": "C=C=[C]P(C)C + [H]", "bond_dissociation_enthalpy_ev": 3.702}
{"substituent": "4-aminophenyl", "molecule": "C=C=Cc1ccc(N)cc1", "product": "C=C=[C]c1ccc(N)cc1 + [H]", "bond_dissociation_enthalpy_ev": 3.707}
{"substituent": "4-methoxyphenyl", "molecule": "C=C=Cc1ccc(OC)cc1", "product": "C=C=[C]c1ccc(OC)cc1 + [H]", "bond_dissociation_enthalpy_ev": 3.727}
{"substituent": "2-furyl", "molecule": "C=C=Cc1ccco1", "product": "C=C=[C]c1ccco1 + [H]", "bond_dissociation_enthalpy_ev": 3.730}
{"substituent": "4-methylphenyl", "molecule": "C=C=Cc1ccc(C)cc1", "product": "C=C=[C]c1ccc(C)cc1 + [H]", "bond_dissociation_enthalpy_ev": 3.737}
{"substituent": "phenyl", "molecule": "C=C=Cc1ccccc1", "product": "C=C=[C]c1ccccc1 + [H]", "bond_dissociation_enthalpy_ev": 3.748}
{"substituent": "4-fluorophenyl", "molecule": "C=C=Cc1ccc(F)cc1", "product": "C=C=[C]c1ccc(F)cc1 + [H]", "bond_dissociation_enthalpy_ev": 3.749}
{"substituent": "4-chlorophenyl", "molecule": "C=C=Cc1ccc(Cl)cc1", "product": "C=C=[C]c1ccc(Cl)cc1 + [H]", "bond_dissociation_enthalpy_ev": 3.754}
{"substituent": "dihydroxyboryl", "molecule": "C=C=CB(O)O", "product": "C=C=[C]B(O)O + [H]", "bond_dissociation_enthalpy_ev": 3.760}
{"substituent": "4-cyanophenyl", "molecule": "C=C=Cc1ccc(C#N)cc1", "product": "C=C=[C]c1ccc(C#N)cc1 + [H]", "bond_dissociation_enthalpy_ev": 3.773}
{"substituent": "4-(trifluoromethyl)phenyl", "molecule": "C=C=Cc1ccc(C(F)(F)F)cc1", "product": "C=C=[C]c1ccc(C(F)(F)F)cc1 + [H]", "bond_dissociation_enthalpy_ev": 3.774}
{"substituent": "2-hydroxyethyl", "molecule": "C=C=CCCO", "product": "C=C=[C]CCO + [H]", "bond_dissociation_enthalpy_ev": 3.775}
{"substituent": "mercapto", "molecule": "C=C=CS", "product": "C=C=[C]S + [H]", "bond_dissociation_enthalpy_ev": 3.804}
{"substituent": "allyl", "molecule": "C=C=CCC=C", "product": "C=C=[C]CC=C + [H]", "bond_dissociation_enthalpy_ev": 3.820}
{"substituent": "ethyl", "molecule": "C=C=CCC", "product": "C=C=[C]CC + [H]", "bond_dissociation_enthalpy_ev": 3.823}
{"substituent": "isopropyl", "molecule": "C=C=CC(C)C", "product": "C=C=[C]C(C)C + [H]", "bond_dissociation_enthalpy_ev": 3.832}
{"substituent": "2-oxopropyl", "molecule": "C=C=CCC(C)=O", "product": "C=C=[C]CC(C)=O + [H]", "bond_dissociation_enthalpy_ev": 3.842}
{"substituent": "benzyl", "molecule": "C=C=CCc1ccccc1", "product": "C=C=[C]Cc1ccccc1 + [H]", "bond_dissociation_enthalpy_ev": 3.850}
{"substituent": "amino", "molecule": "C=C=CN", "product": "C=C=[C]N + [H]", "bond_dissociation_enthalpy_ev": 3.865}
{"substituent": "dimethylamino", "molecule": "C=C=CN(C)C", "product": "C=C=[C]N(C)C + [H]", "bond_dissociation_enthalpy_ev": 3.895}
{"substituent": "methoxymethyl", "molecule": "C=C=CCOC", "product": "C=C=[C]COC + [H]", "bond_dissociation_enthalpy_ev": 3.902}
{"substituent": "carboxymethyl", "molecule": "C=C=CCC(=O)O", "product": "C=C=[C]CC(=O)O + [H]", "bond_dissociation_enthalpy_ev": 3.910}
{"substituent": "propargyl", "molecule": "C#CCC=C=C", "product": "C#CC[C]=C=C + [H]", "bond_dissociation_enthalpy_ev": 3.913}
{"substituent": "H", "molecule": "C=C=C", "product": "[CH]=C=C + [H]", "bond_dissociation_enthalpy_ev": 3.929}
{"substituent": "cyanomethyl", "molecule": "C=C=CCC#N", "product": "C=C=[C]CC#N + [H]", "bond_dissociation_enthalpy_ev": 3.953}
{"substituent": "acetamido", "molecule": "C=C=CNC(C)=O", "product": "C=C=[C]NC(C)=O + [H]", "bond_dissociation_enthalpy_ev": 3.979}
{"substituent": "acetyl", "molecule": "C=C=CC(C)=O", "product": "C=C=[C]C(C)=O + [H]", "bond_dissociation_enthalpy_ev": 4.011}
{"substituent": "carbamoyl", "molecule": "C=C=CC(N)=O", "product": "C=C=[C]C(N)=O + [H]", "bond_dissociation_enthalpy_ev": 4.035}
{"substituent": "methoxycarbonyl", "molecule": "C=C=CC(=O)OC", "product": "C=C=[C]C(=O)OC + [H]", "bond_dissociation_enthalpy_ev": 4.040}
{"substituent": "methylsulfinyl", "molecule": "C=C=CS(C)=O", "product": "C=C=[C]S(C)=O + [H]", "bond_dissociation_enthalpy_ev": 4.042}
{"substituent": "trifluoromethyl", "molecule": "C=C=CC(F)(F)F", "product": "C=C=[C]C(F)(F)F + [H]", "bond_dissociation_enthalpy_ev": 4.085}
{"substituent": "difluoromethyl", "molecule": "C=C=CC(F)F", "product": "C=C=[C]C(F)F + [H]", "bond_dissociation_enthalpy_ev": 4.095}
{"substituent": "hydroxy", "molecule": "C=C=CO", "product": "C=C=[C]O + [H]", "bond_dissociation_enthalpy_ev": 4.162}
{"substituent": "methoxy", "molecule": "C=C=COC", "product": "C=C=[C]OC + [H]", "bond_dissociation_enthalpy_ev": 4.182}
{"substituent": "acetoxy", "molecule": "C=C=COC(C)=O", "product": "C=C=[C]OC(C)=O + [H]", "bond_dissociation_enthalpy_ev": 4.296}
{"substituent": "trifluoromethoxy", "molecule": "C=C=COC(F)(F)F", "product": "C=C=[C]OC(F)(F)F + [H]", "bond_dissociation_enthalpy_ev": 4.321}
{"substituent": "fluoro", "molecule": "C=C=CF", "product": "C=C=[C]F + [H]", "bond_dissociation_enthalpy_ev": 4.479}
{"substituent": "nitro", "molecule": "C=C=C[N+](=O)[O-]", "product": "C=C=[C][N+](=O)[O-] + [H]", "bond_dissociation_enthalpy_ev": 4.495}

{"substituent": "carbamoyl", "molecule": "C=CCNS(=O)(=O)c1cccc(C(N)=O)c1", "product": "C=CCNS(=O)(=O)c1[c]c(C(N)=O)ccc1 + [H]", "bond_dissociation_enthalpy_ev": 4.883}
{"substituent": "tert-butyl", "molecule": "C=CCNS(=O)(=O)c1cccc(C(C)(C)C)c1", "product": "C=CCNS(=O)(=O)c1[c]c(C(C)(C)C)ccc1 + [H]", "bond_dissociation_enthalpy_ev": 4.888}
{"substituent": "dimethylamino", "molecule": "C=CCNS(=O)(=O)c1cccc(N(C)C)c1", "product": "C=CCNS(=O)(=O)c1[c]c(N(C)C)ccc1 + [H]", "bond_dissociation_enthalpy_ev": 4.895}
{"substituent": "acetyl", "molecule": "C=CCNS(=O)(=O)c1cccc(C(C)=O)c1", "product": "C=CCNS(=O)(=O)c1[c]c(C(C)=O)ccc1 + [H]", "bond_dissociation_enthalpy_ev": 4.919}
{"substituent": "methylthio", "molecule": "C=CCNS(=O)(=O)c1cccc(SC)c1", "product": "C=CCNS(=O)(=O)c1[c]c(SC)ccc1 + [H]", "bond_dissociation_enthalpy_ev": 4.929}
{"substituent": "vinyl", "molecule": "C=CCNS(=O)(=O)c1cccc(C=C)c1", "product": "C=CCNS(=O)(=O)c1[c]c(C=C)ccc1 + [H]", "bond_dissociation_enthalpy_ev": 4.929}
{"substituent": "aminomethyl", "molecule": "C=CCNS(=O)(=O)c1cccc(CN)c1", "product": "C=CCNS(=O)(=O)c1[c]c(CN)ccc1 + [H]", "bond_dissociation_enthalpy_ev": 4.941}
{"substituent": "isopropyl", "molecule": "C=CCNS(=O)(=O)c1cccc(C(C)C)c1", "product": "C=CCNS(=O)(=O)c1[c]c(C(C)C)ccc1 + [H]", "bond_dissociation_enthalpy_ev": 4.944}
{"substituent": "ethyl", "molecule": "C=CCNS(=O)(=O)c1cccc(CC)c1", "product": "C=CCNS(=O)(=O)c1[c]c(CC)ccc1 + [H]", "bond_dissociation_enthalpy_ev": 4.944}
{"substituent": "methyl", "molecule": "C=CCNS(=O)(=O)c1cccc(C)c1", "product": "C=CCNS(=O)(=O)c1[c]c(C)ccc1 + [H]", "bond_dissociation_enthalpy_ev": 4.948}
{"substituent": "hydroxymethyl", "molecule": "C=CCNS(=O)(=O)c1cccc(CO)c1", "product": "C=CCNS(=O)(=O)c1[c]c(CO)ccc1 + [H]", "bond_dissociation_enthalpy_ev": 4.953}
{"substituent": "H", "molecule": "C=CCNS(=O)(=O)c1ccccc1", "product": "C=CCNS(=O)(=O)c1[c]cccc1 + [H]", "bond_dissociation_enthalpy_ev": 4.954}
{"substituent": "formyl", "molecule": "C=CCNS(=O)(=O)c1cccc(C=O)c1", "product": "C=CCNS(=O)(=O)c1[c]c(C=O)ccc1 + [H]", "bond_dissociation_enthalpy_ev": 4.954}
{"substituent": "methoxy", "molecule": "C=CCNS(=O)(=O)c1cccc(OC)c1", "product": "C=CCNS(=O)(=O)c1[c]c(OC)ccc1 + [H]", "bond_dissociation_enthalpy_ev": 4.955}
{"substituent": "mercapto", "molecule": "C=CCNS(=O)(=O)c1cccc(S)c1", "product": "C=CCNS(=O)(=O)c1[c]c(S)ccc1 + [H]", "bond_dissociation_enthalpy_ev": 4.959}
{"substituent": "acetoxy", "molecule": "C=CCNS(=O)(=O)c1cccc(OC(C)=O)c1", "product": "C=CCNS(=O)(=O)c1[c]c(OC(C)=O)ccc1 + [H]", "bond_dissociation_enthalpy_ev": 4.962}
{"substituent": "cyclopropyl", "molecule": "C=CCNS(=O)(=O)c1cccc(C2CC2)c1", "product": "C=CCNS(=O)(=O)c1[c]c(C2CC2)ccc1 + [H]", "bond_dissociation_enthalpy_ev": 4.967}
{"substituent": "hydroxy", "molecule": "C=CCNS(=O)(=O)c1cccc(O)c1", "product": "C=CCNS(=O)(=O)c1[c]c(O)ccc1 + [H]", "bond_dissociation_enthalpy_ev": 4.973}
{"substituent": "acetamido", "molecule": "C=CCNS(=O)(=O)c1cccc(NC(C)=O)c1", "product": "C=CCNS(=O)(=O)c1[c]c(NC(C)=O)ccc1 + [H]", "bond_dissociation_enthalpy_ev": 4.974}
{"substituent": "methoxycarbonyl", "molecule": "C=CCNS(=O)(=O)c1cccc(C(=O)OC)c1", "product": "C=CCNS(=O)(=O)c1[c]c(C(=O)OC)ccc1 + [H]", "bond_dissociation_enthalpy_ev": 4.978}
{"substituent": "amino", "molecule": "C=CCNS(=O)(=O)c1cccc(N)c1", "product": "C=CCNS(=O)(=O)c1[c]c(N)ccc1 + [H]", "bond_dissociation_enthalpy_ev": 4.980}
{"substituent": "methylsulfonyl", "molecule": "C=CCNS(=O)(=O)c1cccc(S(C)(=O)=O)c1", "product": "C=CCNS(=O)(=O)c1[c]c(S(C)(=O)=O)ccc1 + [H]", "bond_dissociation_enthalpy_ev": 4.990}
{"substituent": "carboxy", "molecule": "C=CCNS(=O)(=O)c1cccc(C(=O)O)c1", "product": "C=CCNS(=O)(=O)c1[c]c(C(=O)O)ccc1 + [H]", "bond_dissociation_enthalpy_ev": 4.997}
{"substituent": "ethynyl", "molecule": "C#Cc1cccc(S(=O)(=O)NCC=C)c1", "product": "C#Cc1[c]c(S(=O)(=O)NCC=C)ccc1 + [H]", "bond_dissociation_enthalpy_ev": 5.006}
{"substituent": "bromo", "molecule": "C=CCNS(=O)(=O)c1cccc(Br)c1", "product": "C=CCNS(=O)(=O)c1[c]c(Br)ccc1 + [H]", "bond_dissociation_enthalpy_ev": 5.007}
{"substituent": "trifluoromethyl", "molecule": "C=CCNS(=O)(=O)c1cccc(C(F)(F)F)c1", "product": "C=CCNS(=O)(=O)c1[c]c(C(F)(F)F)ccc1 + [H]", "bond_dissociation_enthalpy_ev": 5.013}
{"substituent": "cyano", "molecule": "C=CCNS(=O)(=O)c1cccc(C#N)c1", "product": "C=CCNS(=O)(=O)c1[c]c(C#N)ccc1 + [H]", "bond_dissociation_enthalpy_ev": 5.026}
{"substituent": "chloro", "molecule": "C=CCNS(=O)(=O)c1cccc(Cl)c1", "product": "C=CCNS(=O)(=O)c1[c]c(Cl)ccc1 + [H]", "bond_dissociation_enthalpy_ev": 5.028}
{"substituent": "nitro", "molecule": "C=CCNS(=O)(=O)c1cccc([N+](=O)[O-])c1", "product": "C=CCNS(=O)(=O)c1[c]c([N+](=O)[O-])ccc1 + [H]", "bond_dissociation_enthalpy_ev": 5.059}
{"substituent": "fluoro", "molecule": "C=CCNS(=O)(=O)c1cccc(F)c1", "product": "C=CCNS(=O)(=O)c1[c]c(F)ccc1 + [H]", "bond_dissociation_enthalpy_ev": 5.065}

{"substituent": "vinyl", "molecule": "C=CC(O)(C#N)CC(C)=O", "product": "C=C[C](C#N)CC(C)=O + [OH]", "bond_dissociation_enthalpy_ev": 3.289}
{"substituent": "trimethylsilyl", "molecule": "CC(=O)CC(O)(C#N)[Si](C)(C)C", "product": "CC(=O)C[C](C#N)[Si](C)(C)C + [OH]", "bond_dissociation_enthalpy_ev": 3.556}
{"substituent": "carbamoyl", "molecule": "CC(=O)CC(O)(C#N)C(N)=O", "product": "CC(=O)C[C](C#N)C(N)=O + [OH]", "bond_dissociation_enthalpy_ev": 3.657}
{"substituent": "H", "molecule": "CC(=O)CC(O)C#N", "product": "CC(=O)C[CH]C#N + [OH]", "bond_dissociation_enthalpy_ev": 3.743}
{"substituent": "chloromethyl", "molecule": "CC(=O)CC(O)(C#N)CCl", "product": "CC(=O)C[C](C#N)CCl + [OH]", "bond_dissociation_enthalpy_ev": 3.783}
{"substituent": "trifluoromethoxy", "molecule": "CC(=O)CC(O)(C#N)OC(F)(F)F", "product": "CC(=O)C[C](C#N)OC(F)(F)F + [OH]", "bond_dissociation_enthalpy_ev": 4.026}